## Proton affinities (computed, gas phase, 298.15 K, ±2 kJ/mol)

### CC(=O)CCc1cccc(-c2ccccc2)c1

ion formed: atom | proton affinity (kJ/mol)
- CC(=[OH+])CCc1cccc(-c2ccccc2)c1: O | 867

### CC(C)(C)c1cc(Br)no1

- CC(C)(C)c1cc(Br)[nH+]o1: N | 870

### OB(O)C=Cc1ccc(Cl)cc1

- OB([OH2+])C=Cc1ccc(Cl)cc1: O | 784

### C#CCOC(=O)C(C)O

- C#CCOC(=[OH+])C(C)O: O | 840
- C#CC[OH+]C(=O)C(C)O: O | 767

### CCCC(=O)COOC

- CCCC(=[OH+])COOC: O | 855

### COCCC(=O)Cc1cccs1

- COCCC(=[OH+])Cc1cccs1: O | 894